**Calculated electron affinities of radicals (isolated molecules, 298.15 K, machine-learned potential, ±2 kJ/mol)**

radical,anion,electron affinity (kJ/mol)
C=CC1=N[N]C(C)=C1,C=Cc1cc(C)[n-]n1,259
COC1C[C](C(C)=O)C(=O)O1,COC1C[C-](C(C)=O)C(=O)O1,274
[CH2]C(=O)C1CC(OC)OC1=O,[CH2-]C(=O)C1CC(OC)OC1=O,226
CC(C)(C)C[N]C(=O)CCN,CC(C)(C)C[N-]C(=O)CCN,274
CC(C)(C)CNC(=O)[CH]CN,CC(C)(C)CNC(=O)[CH-]CN,157